**Geometry, computed (gas phase, Å, at the energy minimum)**

13
C3H6O4
O 0.07 -0.65 -2.48
H -0.26 1.25 2.43
O -1.02 0.33 0.79
H 0.94 -1.06 1.44
O 0.66 -0.50 2.17
O 0.85 -1.36 -0.51
C 0.10 0.63 1.61
C -0.81 0.42 -0.58
H 0.83 1.19 1.00
H 0.70 -1.31 -2.78
H -1.78 0.31 -1.07
C 0.12 -0.64 -1.14
H -0.40 1.39 -0.88
SMILES: O=C(O)COCO

24
C9H9NO5
H 1.93 1.70 1.13
H 0.22 0.09 -3.23
C 2.06 1.88 -1.00
C 1.56 1.41 -2.20
H -3.04 -3.86 2.13
C -2.05 -0.84 2.32
O 2.94 2.83 -3.37
H 0.51 0.20 2.29
C 0.58 0.43 -2.27
C 0.57 0.36 0.15
O -1.37 0.01 1.45
H -0.68 -0.86 -1.09
C 0.03 -0.24 1.41
H 0.21 -1.31 1.41
C -2.24 -2.22 1.72
C 0.09 -0.10 -1.08
O -1.85 -2.58 0.65
N 2.08 1.97 -3.45
H -3.04 -0.42 2.50
H -1.56 -0.95 3.29
O -2.93 -3.01 2.57
C 1.55 1.34 0.18
O 1.63 1.54 -4.50
H 2.82 2.64 -1.00
SMILES: O=C(O)COCc1ccc([N+](=O)[O-])cc1

17
C5H8O4
H -2.01 -0.11 -0.51
C 1.03 1.40 -1.04
O -0.59 0.03 0.98
H -0.43 -0.82 -0.91
O 1.46 2.68 -1.14
C -0.47 1.32 -0.98
H 2.42 2.64 -1.20
C -0.92 0.01 -0.39
H -0.86 2.16 -0.41
H -0.84 1.43 -2.01
C -0.67 -1.25 1.56
H 1.34 -1.61 0.68
O 1.79 0.47 -1.03
H -0.62 -1.12 2.64
H -1.61 -1.75 1.32
O 0.49 -3.33 1.32
C 0.49 -2.14 1.14
SMILES: O=CCOCCC(=O)O

18
C5H10O3
C 1.13 0.65 -1.47
C -0.86 -0.42 1.42
H 1.02 0.61 1.15
O 0.04 0.37 -0.65
C -1.75 -1.45 0.76
H 0.77 0.77 -2.49
O -2.42 -0.96 -0.38
H -0.56 -0.78 2.41
H -1.77 -0.47 -0.89
H 0.99 -1.05 0.50
H -1.16 -2.34 0.51
H -1.42 0.51 1.57
C 1.89 1.90 -1.10
O 1.64 2.61 -0.17
H 2.73 2.13 -1.79
H 1.85 -0.19 -1.48
C 0.40 -0.13 0.64
H -2.53 -1.77 1.46
SMILES: O=CCOCCCO

11
C3H5FO2
O 0.22 -1.03 -0.25
O -1.32 2.12 -0.88
H 0.11 0.01 -1.98
H 0.98 0.86 -0.69
H 1.64 -0.36 1.07
F -0.19 -0.27 1.85
H -1.93 0.37 -0.06
C -1.16 0.96 -0.57
C 0.71 -0.94 1.03
H 0.82 -1.94 1.41
C 0.12 0.22 -0.91
SMILES: O=CCOCF

21
C9H9ClO2
H 1.06 -2.01 -0.46
C -2.60 -2.20 1.04
H 0.22 3.17 1.21
C 1.25 1.78 -1.70
H -2.40 -2.38 2.11
C 0.90 -1.37 0.41
H 1.53 2.07 -2.70
O -3.70 -2.35 0.57
H 1.52 -0.32 -2.03
C 0.51 1.07 0.89
C -1.41 -1.77 0.23
H 1.70 -1.55 1.12
C 0.51 2.40 0.51
C 0.88 0.07 -0.02
H 0.23 0.79 1.89
C 0.88 2.75 -0.78
O -0.29 -1.76 1.08
C 1.24 0.44 -1.31
Cl 0.87 4.41 -1.25
H -1.28 -2.47 -0.60
H -1.62 -0.78 -0.19
SMILES: O=CCOCc1ccc(Cl)cc1